# Calculated reaction thermochemistry (isolated molecules, 298.15 K, from a machine-learned potential, ±3 kJ/mol)

| reaction | type | ΔH (kJ/mol) |
| --- | --- | --- |
| C#CCOc1cccc(C#N)c1 + O ⇌ C#CCOc1cccc(C(N)=O)c1 | addition of water to the C≡N bond | -74.5 |
| C#CCOc1cccc(C#N)c1 + [H][H] ⇌ C=CCOc1cccc(C#N)c1 | hydrogenation of the C#C bond to C=C | -179.5 |
| O=C(O)c1cncc(C(F)(F)F)c1 + O[N+](=O)[O-] ⇌ O=C(O)c1cc(C(F)(F)F)cnc1[N+](=O)[O-] + O | nitration of the aromatic ring with nitric acid | -87.0 |
| O=C(O)c1cncc(C(F)(F)F)c1 + ClCl ⇌ O=C(O)c1cncc(C(F)(F)F)c1Cl + Cl | chlorination of the aromatic ring | -88.0 |
| COP(=O)(OC)Oc1ccc(OC(C)=O)cc1 + ClCl ⇌ COP(=O)(OC)Oc1ccc(OC(C)=O)c(Cl)c1 + Cl | chlorination of the aromatic ring | -117.5 |
| COP(=O)(OC)Oc1ccc(OC(C)=O)cc1 + ClCl ⇌ COP(=O)(OC)Oc1ccc(OC(C)=O)cc1Cl + Cl | chlorination of the aromatic ring | -114.0 |
| Cc1cccc(C(=O)NCC2CC2)c1 + ClCl ⇌ Cc1cccc(C(=O)NCC2CC2Cl)c1 + Cl | chlorination of a saturated carbon | -119.3 |
| Cc1cccc(C(=O)NCC2CC2)c1 + C ⇌ CC1CC1 + CNC(=O)c1cccc(C)c1 | exchange of groups with methane | 20.7 |
| C=Cc1cccnc1OO + C ⇌ C=C + Cc1cccnc1OO | exchange of groups with methane | 23.2 |
| C=Cc1cccnc1OO + Cl ⇌ CC(Cl)c1cccnc1OO | addition of hydrogen chloride to the C=C bond | -59.6 |
| CC(C)(C)c1ncon1 + ClCl ⇌ CC(C)(C)c1noc(Cl)n1 + Cl | chlorination of the aromatic ring | -106.5 |
| CC(C)(C)c1ncon1 + O[N+](=O)[O-] ⇌ CC(C)(C)c1noc([N+](=O)[O-])n1 + O | nitration of the aromatic ring with nitric acid | -74.1 |
| COC(=O)C1CCCS1 + ClCl ⇌ O=C(OCCl)C1CCCS1 + Cl | chlorination of a saturated carbon | -118.1 |
| COC(=O)C1CCCS1 + C ⇌ CC1CCCS1 + COC=O | exchange of groups with methane | 35.4 |
| OCCNc1cccc(-c2ccccc2)c1 ⇌ O=CCNc1cccc(-c2ccccc2)c1 + [H][H] | loss of hydrogen from the alcohol | 72.8 |
| OCCNc1cccc(-c2ccccc2)c1 + O[N+](=O)[O-] ⇌ O=[N+]([O-])c1ccc(-c2cccc(NCCO)c2)cc1 + O | nitration of the aromatic ring with nitric acid | -130.8 |